Enthalpies of homolysis, calculated (isolated molecules, 298.15 K, ±0.5 kcal/mol)

C=C(C)C1C=CCC=C1

{"bond": "C-H", "radicals_formed": "[CH]=C(C)C1C=CCC=C1 + hydrogen atom, [H]", "enthalpy_of_homolysis_kcal_per_mol": 111.9}
{"bond": "C-H", "radicals_formed": "C=C(C)C1[C]=CCC=C1 + hydrogen atom, [H]", "enthalpy_of_homolysis_kcal_per_mol": 110.1}
{"bond": "C-H", "radicals_formed": "C=C(C)C1C=[C]CC=C1 + hydrogen atom, [H]", "enthalpy_of_homolysis_kcal_per_mol": 109.6}
{"bond": "C-C", "radicals_formed": "C=[C]C1C=CCC=C1 + methyl radical, [CH3]", "enthalpy_of_homolysis_kcal_per_mol": 100.6}
{"bond": "C-H", "radicals_formed": "[CH2]C(=C)C1C=CCC=C1 + hydrogen atom, [H]", "enthalpy_of_homolysis_kcal_per_mol": 88.8}
{"bond": "C-H", "radicals_formed": "C=C(C)C1C=C[CH]C=C1 + hydrogen atom, [H]", "enthalpy_of_homolysis_kcal_per_mol": 75.9}
{"bond": "C-C", "radicals_formed": "C=[C]C + [CH]1C=CCC=C1", "enthalpy_of_homolysis_kcal_per_mol": 73.9}
{"bond": "C-H", "radicals_formed": "C=C(C)[C]1C=CCC=C1 + hydrogen atom, [H]", "enthalpy_of_homolysis_kcal_per_mol": 69.8}

C=CC1C=CC(F)C=C1

{"bond": "C-H", "radicals_formed": "C=CC1C=[C]C(F)C=C1 + hydrogen atom, [H]", "enthalpy_of_homolysis_kcal_per_mol": 111.4}
{"bond": "C-H", "radicals_formed": "[CH]=CC1C=CC(F)C=C1 + hydrogen atom, [H]", "enthalpy_of_homolysis_kcal_per_mol": 111.3}
{"bond": "C-H", "radicals_formed": "C=CC1[C]=CC(F)C=C1 + hydrogen atom, [H]", "enthalpy_of_homolysis_kcal_per_mol": 110.6}
{"bond": "C-H", "radicals_formed": "C=[C]C1C=CC(F)C=C1 + hydrogen atom, [H]", "enthalpy_of_homolysis_kcal_per_mol": 109.1}
{"bond": "C-F", "radicals_formed": "C=CC1C=C[CH]C=C1 + fluorine atom, [F]", "enthalpy_of_homolysis_kcal_per_mol": 89.6}
{"bond": "C-H", "radicals_formed": "C=CC1C=C[C](F)C=C1 + hydrogen atom, [H]", "enthalpy_of_homolysis_kcal_per_mol": 76.3}
{"bond": "C-C", "radicals_formed": "vinyl radical, [CH]=C + FC1C=C[CH]C=C1", "enthalpy_of_homolysis_kcal_per_mol": 76.1}
{"bond": "C-H", "radicals_formed": "C=C[C]1C=CC(F)C=C1 + hydrogen atom, [H]", "enthalpy_of_homolysis_kcal_per_mol": 68.0}

C=CCC1C=CCC=C1

{"bond": "C-H", "radicals_formed": "[CH]=CCC1C=CCC=C1 + hydrogen atom, [H]", "enthalpy_of_homolysis_kcal_per_mol": 111.2}
{"bond": "C-H", "radicals_formed": "C=CCC1[C]=CCC=C1 + hydrogen atom, [H]", "enthalpy_of_homolysis_kcal_per_mol": 109.8}
{"bond": "C-H", "radicals_formed": "C=CCC1C=[C]CC=C1 + hydrogen atom, [H]", "enthalpy_of_homolysis_kcal_per_mol": 109.6}
{"bond": "C-H", "radicals_formed": "C=[C]CC1C=CCC=C1 + hydrogen atom, [H]", "enthalpy_of_homolysis_kcal_per_mol": 107.7}
{"bond": "C-C", "radicals_formed": "vinyl radical, [CH]=C + [CH2]C1C=CCC=C1", "enthalpy_of_homolysis_kcal_per_mol": 101.2}
{"bond": "C-H", "radicals_formed": "C=C[CH]C1C=CCC=C1 + hydrogen atom, [H]", "enthalpy_of_homolysis_kcal_per_mol": 85.8}
{"bond": "C-H", "radicals_formed": "C=CCC1C=C[CH]C=C1 + hydrogen atom, [H]", "enthalpy_of_homolysis_kcal_per_mol": 75.7}
{"bond": "C-H", "radicals_formed": "C=CC[C]1C=CCC=C1 + hydrogen atom, [H]", "enthalpy_of_homolysis_kcal_per_mol": 74.5}
{"bond": "C-C", "radicals_formed": "allyl radical, [CH2]C=C + [CH]1C=CCC=C1", "enthalpy_of_homolysis_kcal_per_mol": 50.2}